Computed effects of one substituent (gas phase, 298.15 K, machine-learned potential, ±1.9 kJ/mol)

**Bond dissociation enthalpy**

substituent	molecule	product	bond dissociation enthalpy (kJ/mol)
amino	CC(=O)OCOCN	CC(=O)O[CH]OCN + [H]	408
cyclopropyl	CC(=O)OCOCC1CC1	CC(=O)O[CH]OCC1CC1 + [H]	411
vinyl	C=CCOCOC(C)=O	C=CCO[CH]OC(C)=O + [H]	410
ethyl	CCCOCOC(C)=O	CCCO[CH]OC(C)=O + [H]	409
acetyl	CC(=O)COCOC(C)=O	CC(=O)CO[CH]OC(C)=O + [H]	414
aminomethyl	CC(=O)OCOCCN	CC(=O)O[CH]OCCN + [H]	415
methoxy	COCOCOC(C)=O	COCO[CH]OC(C)=O + [H]	413
H	COCOC(C)=O	CO[CH]OC(C)=O + [H]	409
cyano	CC(=O)OCOCC#N	CC(=O)O[CH]OCC#N + [H]	420
methyl	CCOCOC(C)=O	CCO[CH]OC(C)=O + [H]	411
fluoro	CC(=O)OCOCF	CC(=O)O[CH]OCF + [H]	422
phenyl	CC(=O)OCOCc1ccccc1	CC(=O)O[CH]OCc1ccccc1 + [H]	418
hydroxymethyl	CC(=O)OCOCCO	CC(=O)O[CH]OCCO + [H]	414
nitro	CC(=O)OCOC[N+](=O)[O-]	CC(=O)O[CH]OC[N+](=O)[O-] + [H]	424
carboxy	CC(=O)OCOCC(=O)O	CC(=O)O[CH]OCC(=O)O + [H]	423
bromo	CC(=O)OCOCBr	CC(=O)O[CH]OCBr + [H]	417
methylsulfonyl	CC(=O)OCOCS(C)(=O)=O	CC(=O)O[CH]OCS(C)(=O)=O + [H]	419
tert-butyl	CC(=O)OCOCC(C)(C)C	CC(=O)O[CH]OCC(C)(C)C + [H]	411
trimethylsilyl	CC(=O)OCOC[Si](C)(C)C	CC(=O)O[CH]OC[Si](C)(C)C + [H]	412
benzyl	CC(=O)OCOCCc1ccccc1	CC(=O)O[CH]OCCc1ccccc1 + [H]	417

substituent	molecule	product	bond dissociation enthalpy (kJ/mol)
silyl	O=[N+]([O-])c1ccc([SiH2]OC[SiH3])cc1	O=[N+]([O-])c1ccc([SiH]OC[SiH3])cc1 + [H]	388
oxiranyl	O=[N+]([O-])c1ccc([SiH2]OCC2CO2)cc1	O=[N+]([O-])c1ccc([SiH]OCC2CO2)cc1 + [H]	393
ethyl	CCCO[SiH2]c1ccc([N+](=O)[O-])cc1	CCCO[SiH]c1ccc([N+](=O)[O-])cc1 + [H]	387
H	CO[SiH2]c1ccc([N+](=O)[O-])cc1	CO[SiH]c1ccc([N+](=O)[O-])cc1 + [H]	386
methylthio	CSCO[SiH2]c1ccc([N+](=O)[O-])cc1	CSCO[SiH]c1ccc([N+](=O)[O-])cc1 + [H]	391
2-oxopropyl	CC(=O)CCO[SiH2]c1ccc([N+](=O)[O-])cc1	CC(=O)CCO[SiH]c1ccc([N+](=O)[O-])cc1 + [H]	396

**Proton affinity**

substituent	molecule	product	proton affinity (kJ/mol)
fluoromethyl	N=C(N)CCF	NC(=[NH2+])CCF	975
2-oxopropyl	CC(=O)CCC(=N)N	CC(=O)CCC(N)=[NH2+]	1004
phenyl	N=C(N)Cc1ccccc1	NC(=[NH2+])Cc1ccccc1	995
methyl	CCC(=N)N	CCC(N)=[NH2+]	983
trifluoromethyl	N=C(N)CC(F)(F)F	NC(=[NH2+])CC(F)(F)F	940
methylsulfonyl	CS(=O)(=O)CC(=N)N	CS(=O)(=O)CC(N)=[NH2+]	950
phenoxy	N=C(N)COc1ccccc1	NC(=[NH2+])COc1ccccc1	974
ethyl	CCCC(=N)N	CCCC(N)=[NH2+]	986
4-(trifluoromethyl)phenyl	N=C(N)Cc1ccc(C(F)(F)F)cc1	NC(=[NH2+])Cc1ccc(C(F)(F)F)cc1	975
difluoromethyl	N=C(N)CC(F)F	NC(=[NH2+])CC(F)F	958
formyl	N=C(N)CC=O	NC(=[NH2+])CC=O	971
cyano	N#CCC(=N)N	N#CCC(N)=[NH2+]	929
aminomethyl	N=C(N)CCN	NCCC(N)=[NH2+]	1015
4-methylphenyl	Cc1ccc(CC(=N)N)cc1	Cc1ccc(CC(N)=[NH2+])cc1	1001
4-methoxyphenyl	COc1ccc(CC(=N)N)cc1	COc1ccc(CC(N)=[NH2+])cc1	1003
4-cyanophenyl	N#Cc1ccc(CC(=N)N)cc1	N#Cc1ccc(CC(N)=[NH2+])cc1	967
trimethylsilyl	C[Si](C)(C)CC(=N)N	C[Si](C)(C)CC(N)=[NH2+]	1007
methylthio	CSCC(=N)N	CSCC(N)=[NH2+]	976
isopropenyl	C=C(C)CC(=N)N	C=C(C)CC(N)=[NH2+]	987
4-chlorophenyl	N=C(N)Cc1ccc(Cl)cc1	NC(=[NH2+])Cc1ccc(Cl)cc1	985